Distorted molecules, calculated positions (Å) and forces (meV/Å, ±9). Atoms in the order of the SMILES, hydrogens last

# CC#C[C@H]1C=C1[C@@H]1CO1

Energy above the relaxed shape: 4142 meV

atom x y z Fx Fy Fz
C1 -2.251 0.509 2.690 -1610 4346 -3475
C2 -1.025 0.371 2.074 9010 -4039 -7007
C3 0.006 0.008 1.322 -13504 4132 8094
C4 1.076 -0.463 0.796 8460 1852 282
C5 1.331 -1.538 -0.034 983 -14892 3998
C6 1.262 -0.582 -0.704 -125 7652 -5135
C7 1.315 0.122 -1.890 1823 5820 -3378
C8 0.157 0.355 -2.721 -3895 -2541 -641
O9 1.184 -0.458 -3.234 963 -573 1252
H10 -1.967 1.354 3.243 -1139 1816 1374
H11 -3.065 0.754 1.907 1058 -380 1569
H12 -2.481 -0.195 3.329 -1403 -3865 2914
H13 2.015 -0.125 1.391 -1148 -229 -935
H14 1.524 -2.669 -0.011 -464 1950 30
H15 1.894 1.164 -1.966 -331 -2730 729
H16 -0.129 1.143 -3.458 378 -79 1489
H17 -0.697 -0.348 -2.321 945 1759 -1160

# O=C(CS)/N=C/Oc1ccccc1

Energy above the relaxed shape: 5153 meV

atom x y z Fx Fy Fz
O1 -1.645 -2.796 -2.229 -3592 -1723 179
C2 -0.784 -2.158 -1.778 5916 4390 -1645
C3 0.646 -2.193 -2.541 2034 -3151 441
S4 1.243 -0.830 -3.604 -565 1630 3846
N5 -0.609 -1.057 -0.846 -6011 1935 -210
C6 -1.828 -0.213 -0.769 3810 -11330 -7289
O7 -1.919 0.610 0.062 399 7059 5093
C8 -0.674 0.921 0.739 -1730 1243 961
C9 -0.594 0.360 1.995 -6507 -6989 -4256
C10 0.301 0.619 2.833 4508 -603 7726
C11 1.228 1.605 2.587 383 1333 -426
C12 1.086 2.398 1.459 -1848 -928 -957
C13 0.007 2.058 0.470 3265 -1777 5403
H14 0.742 -3.018 -3.369 -705 796 2075
H15 1.486 -2.416 -1.689 -1894 514 -2152
H16 1.307 -0.062 -2.316 92 -674 -2690
H17 -2.717 -0.434 -1.475 1386 468 1280
H18 -1.178 -0.722 2.105 975 3205 -113
H19 0.319 0.033 3.894 159 1421 -2795
H20 1.985 1.727 3.329 497 602 134
H21 1.646 3.317 1.349 137 -252 -304
H22 -0.037 2.619 -0.323 -709 2830 -4299

# C[S@](=O)/C=C/C=C/CN

Energy above the relaxed shape: 312 meV

atom x y z Fx Fy Fz
C1 3.690 1.602 -0.040 1371 -1863 4
S2 2.255 2.259 -0.827 -87 1183 -369
O3 1.625 3.216 0.118 139 -188 -68
C4 1.293 0.811 -0.829 2287 -853 -1535
C5 0.157 0.784 -0.222 -3718 -22 1606
C6 -0.803 -0.340 -0.239 814 68 278
C7 -1.960 -0.304 0.452 906 -1591 -1666
C8 -2.931 -1.436 0.498 290 -743 -1069
N9 -2.385 -2.676 -0.113 -468 183 206
H10 3.420 1.215 0.961 132 306 -467
H11 4.482 2.361 0.028 -491 -121 -35
H12 4.107 0.726 -0.665 -715 1312 839
H13 1.642 -0.005 -1.465 55 189 184
H14 -0.179 1.672 0.323 306 -159 -81
H15 -0.450 -1.238 -0.763 -528 306 197
H16 -2.234 0.568 0.943 -426 1510 912
H17 -3.835 -1.206 -0.088 242 170 304
H18 -3.223 -1.582 1.519 -363 -70 726
H19 -1.641 -3.063 0.455 0 129 66
H20 -3.121 -3.383 -0.122 258 252 -31

# C[S@](=O)/C=C/C=C\C=C/OC(F)(F)F

Energy above the relaxed shape: 6063 meV

atom x y z Fx Fy Fz
C1 -4.553 -1.957 0.569 1586 6819 -2143
S2 -3.394 -1.236 1.673 1087 -15523 2408
O3 -3.342 0.051 1.930 -262 14271 864
C4 -1.927 -1.829 1.040 3638 886 -2451
C5 -0.817 -0.916 0.684 -6805 -3870 2519
C6 0.302 -1.234 0.038 2415 -5368 -2490
C7 1.211 -0.429 -0.495 2936 1627 3
C8 1.059 0.929 -0.131 3266 8387 -1904
C9 2.015 2.017 -0.545 -1337 -9830 -526
O10 3.256 1.428 -1.215 -7006 -2196 2159
C11 4.043 2.350 -1.318 10297 -828 -377
F12 3.830 3.309 -2.069 -2438 4409 -2051
F13 4.625 2.783 -0.171 -1089 478 366
F14 5.186 1.772 -1.973 -531 -193 511
H15 -4.423 -2.917 0.480 957 -5120 -399
H16 -5.480 -1.687 0.940 -1884 499 374
H17 -4.204 -1.359 -0.320 -1456 -997 -158
H18 -1.849 -2.930 0.876 -164 961 207
H19 -1.168 0.014 0.870 -207 3225 518
H20 0.455 -2.320 -0.260 -331 1139 816
H21 2.259 -0.730 -0.945 -2682 446 761
H22 0.259 1.664 0.226 104 -2487 58
H23 2.133 2.983 -0.307 -95 3265 933